# Acidities, computed (gas phase, 298.15 K, from a machine-learned potential, ±0.5 kcal/mol)

## CC(=O)Nc1ccc(Cc2ccccc2)cn1

| ion formed | atom | deprotonation enthalpy (kcal/mol) |
| --- | --- | --- |
| CC(=O)[N-]c1ccc(Cc2ccccc2)cn1 | N | 350.1 |
| [CH2-]C(=O)Nc1ccc(Cc2ccccc2)cn1 | C | 364.3 |

## CC(=O)Nc1ccc(Cc2ccccc2)nc1

| ion formed | atom | deprotonation enthalpy (kcal/mol) |
| --- | --- | --- |
| CC(=O)[N-]c1ccc(Cc2ccccc2)nc1 | N | 342.6 |
| [CH2-]C(=O)Nc1ccc(Cc2ccccc2)nc1 | C | 362.8 |

## CC(=O)Nc1ccc(Cl)cn1

| ion formed | atom | deprotonation enthalpy (kcal/mol) |
| --- | --- | --- |
| CC(=O)[N-]c1ccc(Cl)cn1 | N | 346.0 |
| [CH2-]C(=O)Nc1ccc(Cl)cn1 | C | 360.8 |

## CC(=O)Nc1ccc(F)cn1

| ion formed | atom | deprotonation enthalpy (kcal/mol) |
| --- | --- | --- |
| CC(=O)[N-]c1ccc(F)cn1 | N | 348.2 |
| [CH2-]C(=O)Nc1ccc(F)cn1 | C | 363.0 |

## CC(=O)Nc1ccc(F)nc1

| ion formed | atom | deprotonation enthalpy (kcal/mol) |
| --- | --- | --- |
| CC(=O)[N-]c1ccc(F)nc1 | N | 340.3 |
| [CH2-]C(=O)Nc1ccc(F)nc1 | C | 361.0 |

## CC(=O)Nc1ccc(N(C)C)nc1

| ion formed | atom | deprotonation enthalpy (kcal/mol) |
| --- | --- | --- |
| CC(=O)[N-]c1ccc(N(C)C)nc1 | N | 347.1 |
| [CH2-]C(=O)Nc1ccc(N(C)C)nc1 | C | 367.1 |

## CC(=O)Nc1ccc(N)cn1

| ion formed | atom | deprotonation enthalpy (kcal/mol) |
| --- | --- | --- |
| CC(=O)[N-]c1ccc(N)cn1 | N | 353.9 |
| CC(=O)Nc1ccc([NH-])cn1 | N | 359.8 |
| [CH2-]C(=O)Nc1ccc(N)cn1 | C | 368.3 |

## CC(=O)Nc1ccc(N)nc1

| ion formed | atom | deprotonation enthalpy (kcal/mol) |
| --- | --- | --- |
| CC(=O)[N-]c1ccc(N)nc1 | N | 346.8 |
| CC(=O)Nc1ccc([NH-])nc1 | N | 360.1 |
| [CH2-]C(=O)Nc1ccc(N)nc1 | C | 368.8 |